Conformers of N[C@H]1O[C@@H]2[C@H](CO)C[C@H]2CS1, computed (gas phase, atoms numbered as in the SMILES, hydrogens last, machine-learned potential, ±0.1 kcal/mol):

conformer	shape	relative energy (kcal/mol)
1	H12-N1-C2-O3 -173°; C4-C5-C6-O7 70°; C5-C6-O7-H19 -60°; N1 on C2 axial; C5 on C4 equatorial; C8 on C9 equatorial; hydrogen bond O7-H···O3 2.19 Å	0.00
2	H12-N1-C2-O3 -54°; C4-C5-C6-O7 69°; C5-C6-O7-H19 -57°; hydrogen bond O7-H···O3 2.12 Å	0.82
3	H12-N1-C2-O3 -172°; C4-C5-C6-O7 -42°; C5-C6-O7-H19 64°; N1 on C2 axial; C5 on C4 equatorial; C8 on C9 equatorial; hydrogen bond O7-H···O3 2.29 Å	1.38
4	H12-N1-C2-O3 66°; C4-C5-C6-O7 -167°; C5-C6-O7-H19 -177°; N1 on C2 axial; C5 on C4 equatorial; C8 on C9 equatorial	2.34
5	H12-N1-C2-O3 41°; C4-C5-C6-O7 -43°; C5-C6-O7-H19 65°; N1 on C2 axial; C5 on C4 equatorial; C8 on C9 equatorial; hydrogen bond O7-H···O3 2.30 Å	2.87